# Geometry (computed, isolated molecules, Å, at the energy minimum)

## N#Cc1ccc(-c2ccncn2)cc1, C11H7N3

Rotational constants (GHz): 2.998, 0.320, 0.291

21
N#Cc1ccc(-c2ccncn2)cc1 C11H7N3
N 5.3721 -0.7925 -1.1011
C 4.2538 -0.6126 -0.8593
C 2.8679 -0.3944 -0.5607
C 1.9635 -0.1548 -1.5961
C 0.6234 0.0450 -1.3034
C 0.1716 0.0139 0.0177
C -1.2573 0.2137 0.3470
C -2.2765 -0.0019 -0.5783
C -3.5771 0.2140 -0.1529
N -3.8732 0.6105 1.0861
C -2.8263 0.7776 1.8936
N -1.5413 0.6003 1.5978
C 1.0879 -0.2115 1.0478
C 2.4275 -0.4201 0.7644
H 2.3142 -0.1231 -2.6171
H -0.0650 0.2484 -2.1108
H -2.0762 -0.3441 -1.5817
H -4.4124 0.0602 -0.8237
H -3.0447 1.0954 2.9042
H 0.7327 -0.2205 2.0672
H 3.1353 -0.6035 1.5593

## N#Cc1ccc(-c2nccc(C=O)n2)cc1, C12H7N3O

Rotational constants (GHz): 1.761, 0.234, 0.206

23
N#Cc1ccc(-c2nccc(C=O)n2)cc1 C12H7N3O
N -4.2903 -4.2434 0.2408
C -3.4440 -3.4569 0.1585
C -2.3949 -2.4841 0.0553
C -1.3773 -2.6566 -0.8851
C -0.3664 -1.7143 -0.9846
C -0.3619 -0.5953 -0.1492
C 0.7184 0.4115 -0.2620
N 1.6637 0.1975 -1.1851
C 2.6303 1.1086 -1.2828
C 2.6761 2.2347 -0.4753
C 1.6489 2.3578 0.4484
C 1.5745 3.5231 1.3811
O 2.3922 4.4099 1.3860
N 0.6707 1.4619 0.5659
C -1.3814 -0.4300 0.7905
C -2.3952 -1.3687 0.8949
H -1.3857 -3.5238 -1.5287
H 0.4267 -1.8336 -1.7064
H 3.3879 0.9242 -2.0330
H 3.4534 2.9799 -0.5442
H 0.7109 3.5052 2.0631
H -1.3698 0.4372 1.4326
H -3.1867 -1.2449 1.6192

## N#Cc1ccc(-c2nccc([SiH3])n2)cc1, C11H9N3Si

Rotational constants (GHz): 1.500, 0.242, 0.209

24
N#Cc1ccc(-c2nccc([SiH3])n2)cc1 C11H9N3Si
N -2.2579 -5.6751 -1.1733
C -1.8054 -4.6188 -1.0278
C -1.2442 -3.3107 -0.8516
C -1.4457 -2.6217 0.3461
C -0.9023 -1.3580 0.5115
C -0.1584 -0.7702 -0.5138
C 0.4155 0.5852 -0.3373
N 1.0644 1.1134 -1.3844
C 1.5682 2.3315 -1.2159
C 1.4396 3.0336 -0.0245
C 0.7532 2.4082 1.0119
Si 0.4666 3.1746 2.7059
N 0.2390 1.1756 0.8476
C 0.0391 -1.4651 -1.7088
C -0.4991 -2.7303 -1.8798
H -2.0252 -3.0782 1.1349
H -1.0485 -0.8125 1.4309
H 2.0907 2.7560 -2.0642
H 1.8568 4.0234 0.0893
H 1.0936 4.5101 2.7270
H -0.9822 3.2918 2.9407
H 1.0746 2.3115 3.7321
H 0.6155 -1.0022 -2.4948
H -0.3480 -3.2720 -2.8018

## N#Cc1ccnc(O)n1, C5H3N3O

Rotational constants (GHz): 3.645, 1.288, 0.952

12
N#Cc1ccnc(O)n1 C5H3N3O
N -2.6072 -1.1909 2.0911
C -1.7553 -0.7966 1.4153
C -0.6828 -0.2676 0.6074
C 0.0367 0.8359 1.0361
C 1.0464 1.2652 0.1811
N 1.3199 0.6694 -0.9739
C 0.5554 -0.3802 -1.2694
O 0.8304 -0.9772 -2.4282
N -0.4375 -0.8921 -0.5473
H -0.1784 1.3258 1.9712
H 1.6588 2.1204 0.4333
H 0.2135 -1.7121 -2.5167

## N#Cc1nccc(Br)n1, C5H2BrN3

Rotational constants (GHz): 2.586, 0.636, 0.510

11
N#Cc1nccc(Br)n1 C5H2BrN3
N 1.9104 1.2020 2.9863
C 1.3313 0.8143 2.0638
C 0.6107 0.3248 0.9073
N 1.0359 -0.8217 0.3894
C 0.3555 -1.2503 -0.6784
C -0.7175 -0.5550 -1.2103
C -1.0528 0.6303 -0.5651
Br -2.4933 1.6581 -1.1954
N -0.4051 1.0872 0.4895
H 0.6868 -2.1817 -1.1163
H -1.2619 -0.9078 -2.0708

## N#Cc1nccc(C=O)n1, C6H3N3O

Rotational constants (GHz): 3.214, 0.891, 0.698

13
N#Cc1nccc(C=O)n1 C6H3N3O
N -1.8152 -1.2292 3.3725
C -1.2757 -0.7507 2.4688
C -0.6001 -0.1534 1.3359
N -0.2120 1.1127 1.4829
C 0.4087 1.6532 0.4318
C 0.6365 0.9453 -0.7386
C 0.1836 -0.3666 -0.7654
C 0.3686 -1.2346 -1.9695
O 0.9135 -0.8415 -2.9705
N -0.4397 -0.9343 0.2683
H 0.7269 2.6805 0.5426
H 1.1364 1.3721 -1.5945
H -0.0314 -2.2534 -1.8642